## Reaction energies, calculated (gas phase, 298.15 K, ±4 kJ/mol)

reaction	ΔH (kJ/mol)	Gibbs energy of reaction (kJ/mol)
CC(=O)Oc1cccc(C=CCC(=O)O)c1 + Cl -> CC(=O)Oc1cccc(CC(Cl)CC(=O)O)c1	-63	-10
CC(=O)Oc1cccc(C=CCC(=O)O)c1 + BrBr -> CC(=O)Oc1cccc(C(Br)C(Br)CC(=O)O)c1	-107	-55
CC(=O)Oc1cccc(C=Cc2ccncc2)c1 + ClCl -> CC(=O)Oc1cccc(C=Cc2ccncc2)c1Cl + Cl	-116	-111
CC(=O)Oc1cccc(C=Cc2ccncc2)c1 + O -> CC(=O)Oc1cccc(C(O)Cc2ccncc2)c1	-30	21
CC(C)(C)C=Cc1cccc(N)c1 + O[N+](=O)[O-] -> CC(C)(C)C=Cc1cc(N)cc([N+](=O)[O-])c1 + O	-132	-125
CC(C)(C)C=Cc1cccc(N)c1 + O -> CC(C)(C)C(O)Cc1cccc(N)c1	-37	12
CC(C)(C)c1cccc(C=CCCl)c1 + ClCl -> CC(C)(C)c1cc(C=CCCl)ccc1Cl + Cl	-109	-105
CC(C)(C)c1cccc(C=CCCl)c1 + BrBr -> CC(C)(C)c1cccc(C(Br)C(Br)CCl)c1	-108	-55